Computed positions (Å), relaxed molecules. Atoms in the order of the SMILES, hydrogens last

O=C[C@@H](CC(F)(F)F)Oc1ccccc1:

atom x y z
O1 2.616 0.949 1.996
C2 1.862 0.225 1.400
C3 1.268 0.593 0.044
C4 2.392 0.858 -0.941
C5 1.941 1.570 -2.190
F6 1.330 2.726 -1.899
F7 1.095 0.849 -2.925
F8 2.993 1.861 -2.965
O9 0.492 -0.476 -0.451
C10 -0.739 -0.680 0.116
C11 -1.254 0.061 1.174
C12 -2.522 -0.250 1.668
C13 -3.265 -1.282 1.119
C14 -2.736 -2.017 0.060
C15 -1.480 -1.721 -0.442
H16 1.564 -0.764 1.786
H17 0.666 1.499 0.160
H18 2.866 -0.077 -1.233
H19 3.132 1.495 -0.458
H20 -0.701 0.870 1.626
H21 -2.918 0.328 2.491
H22 -4.244 -1.516 1.511
H23 -3.305 -2.824 -0.379
H24 -1.055 -2.276 -1.267

Double bond: O1=C2
Aromatic bonds: C10:C11, C10:C15, C11:C12, C12:C13, C13:C14, C14:C15

C=C(/C=C/C(F)F)B(O)O:

atom x y z
C1 -1.227 -2.087 0.022
C2 -0.662 -0.897 -0.249
C3 0.310 -0.348 0.701
C4 0.719 0.925 0.757
C5 1.696 1.380 1.776
F6 2.804 1.895 1.171
F7 1.168 2.386 2.524
B8 -1.007 -0.192 -1.611
O9 -2.207 -0.458 -2.188
O10 -0.141 0.632 -2.271
H11 -0.973 -2.646 0.915
H12 -1.960 -2.517 -0.645
H13 0.703 -1.042 1.440
H14 0.342 1.694 0.092
H15 2.017 0.586 2.450
H16 -2.288 -0.037 -3.047
H17 0.706 0.725 -1.834

Double bonds: C1=C2, C3=C4

C=C(/C=C/[N+](=O)[O-])[C@@H]1CO1:

atom x y z
C1 -0.509 2.048 0.739
C2 -0.373 0.769 0.362
C3 0.711 -0.043 0.892
C4 0.968 -1.292 0.498
N5 2.081 -2.028 1.072
O6 2.260 -3.154 0.621
O7 2.758 -1.503 1.943
C8 -1.316 0.142 -0.601
C9 -1.226 0.413 -2.040
O10 -2.246 1.008 -1.234
H11 0.185 2.492 1.438
H12 -1.311 2.654 0.344
H13 1.355 0.394 1.644
H14 0.442 -1.866 -0.245
H15 -1.737 -0.810 -0.294
H16 -1.576 -0.327 -2.747
H17 -0.466 1.102 -2.387

Double bonds: C1=C2, C3=C4, N5=O6

C#CC/N=C\C=C/O:

atom x y z
C1 1.469 2.533 0.804
C2 0.352 2.136 0.594
C3 -0.995 1.632 0.321
N4 -1.066 0.872 -0.932
C5 -0.570 -0.307 -0.930
C6 0.101 -1.007 0.153
C7 0.478 -2.294 0.090
O8 0.293 -3.160 -0.928
H9 2.452 2.893 0.985
H10 -1.335 1.031 1.169
H11 -1.675 2.477 0.228
H12 -0.664 -0.830 -1.882
H13 0.349 -0.476 1.059
H14 0.998 -2.770 0.909
H15 -0.187 -2.732 -1.642

Double bonds: N4=C5, C6=C7
Triple bond: C1#C2

O=C/C=C/C=C/C=C/CO:

atom x y z
O1 -2.798 -1.513 -4.942
C2 -2.519 -1.578 -3.763
C3 -1.501 -0.753 -3.115
C4 -1.247 -0.888 -1.799
C5 -0.268 -0.117 -1.075
C6 -0.033 -0.276 0.243
C7 0.940 0.498 0.981
C8 1.183 0.341 2.291
C9 2.179 1.157 3.045
O10 1.574 1.867 4.119
H11 -3.041 -2.289 -3.097
H12 -0.971 -0.039 -3.732
H13 -1.814 -1.622 -1.234
H14 0.296 0.624 -1.631
H15 -0.600 -1.019 0.796
H16 1.501 1.242 0.423
H17 0.622 -0.393 2.861
H18 2.697 1.837 2.364
H19 2.926 0.517 3.512
H20 0.870 2.405 3.752

Double bonds: O1=C2, C3=C4, C5=C6, C7=C8

NC(=O)/C=C/Cl:

atom x y z
N1 1.123 -0.306 -1.452
C2 0.789 -0.210 -0.139
O3 1.583 -0.424 0.757
C4 -0.629 0.170 0.105
C5 -1.052 0.276 1.360
Cl6 -2.661 0.704 1.769
H7 0.470 -0.110 -2.184
H8 2.069 -0.547 -1.685
H9 -1.296 0.352 -0.727
H10 -0.395 0.095 2.198

Double bonds: C2=O3, C4=C5